Isomers of C3H6OS (calculated, isolated molecules, 298.15 K, ±0.011 eV):

isomer,relative enthalpy (eV)
CS[C@@H]1CO1,1.658
S[C@@H]1CCO1,1.457
O[C@@H]1C[C@H]1S,1.387
CO[C@@H]1CS1,1.373
OC[C@@H]1CS1,0.941
COC(C)=S,0.640
CSCC=O,0.631
CSC(C)=O,0.000